Calculated forces (±0.009 eV/Å), one bond to hydrogen stretched or pressed. Atoms in the order of the SMILES, hydrogens last

| molecule | bond | relaxed length (Å) | length (Å) | force on H, away from its neighbour (eV/Å) | energy above the relaxed shape (eV) |
| --- | --- | --- | --- | --- | --- |
| C=C/C=C/[C@H](O)P(C)C | C1–H11 | 1.080 | 1.296 | -4.232 | 0.559 |
| C=CC[C@H]1CCCO1 | C2–H11 | 1.083 | 1.300 | -4.115 | 0.545 |
| CSCC#CCF | C6–H13 | 1.089 | 1.415 | -4.409 | 0.982 |
| C=C(/C=C/N(C)C)S(C)(=O)=O | C7–H20 | 1.097 | 1.426 | -4.097 | 0.929 |